Calculated geometry (isolated molecules, Å, at the energy minimum)

40
C14H19N3O2SSi
H 1.46 0.98 -0.78
H -1.37 4.86 4.90
C 1.66 -2.74 -3.48
H 0.74 -3.30 -3.37
C -1.32 -2.76 2.19
H 1.95 -2.76 -4.54
N -0.61 3.13 4.16
C -1.56 4.05 4.21
C -0.73 -1.73 1.40
H -3.47 4.79 3.51
C 3.06 -0.05 -3.00
H 1.63 -0.18 1.46
C -1.84 1.99 2.57
H -0.30 -0.27 2.88
H 1.76 -1.57 -0.48
N -0.75 2.09 3.33
H 3.43 -0.06 -4.02
H 0.79 1.36 1.46
O -1.07 -3.59 0.22
N -1.53 -3.86 1.52
C 0.96 -1.07 -1.04
S -2.02 0.60 1.51
C -2.87 2.95 2.58
C -2.72 4.01 3.43
C 0.09 -0.12 -3.81
C 0.72 0.33 1.11
C 0.69 0.29 -0.41
H -0.03 0.91 -3.46
H -3.73 2.83 1.95
H -1.60 -2.72 3.23
H 2.94 0.99 -2.70
C -0.62 -2.33 0.18
O -0.20 -1.95 -1.01
H -0.85 -0.64 -3.69
H 3.83 -0.50 -2.36
H -0.27 0.67 -0.79
H 2.44 -3.26 -2.92
Si 1.45 -0.99 -2.88
H 0.32 -0.07 -4.88
C -0.46 -0.32 1.81
SMILES: C[Si](C)(C)[C@H]1CC[C@@H](Sc2cccnn2)c2cnoc2O1

36
C11H18N4OSSi
H 1.39 -2.39 0.98
C -1.06 2.03 2.26
H -2.10 -1.92 -1.25
H 1.56 -2.74 -3.27
C -2.19 2.32 4.16
C -0.84 0.35 -0.61
C -3.35 2.42 3.40
N -3.32 2.32 2.08
C 2.04 -1.63 0.54
H 3.07 -1.99 0.61
Si 1.60 -1.30 -1.25
H -0.79 -2.74 -0.39
H -0.39 -0.70 -2.52
N 0.53 2.37 -0.97
S 0.50 1.78 1.50
H 2.51 0.21 -2.99
H -2.21 2.40 5.24
C 2.77 -0.03 -1.96
C 0.01 1.51 -0.17
H 2.76 0.90 -1.39
N -1.02 2.11 3.60
H 1.96 -0.73 1.16
C -1.18 -1.77 -0.70
N -2.14 2.14 1.48
C -1.34 -0.69 0.40
H 0.64 2.77 -2.78
H -1.68 0.77 -1.16
H 3.79 -0.41 -1.95
C 1.79 -2.89 -2.21
H 2.81 -3.27 -2.14
C -0.20 -0.80 -1.45
O 0.21 2.05 -2.30
H 1.13 -3.67 -1.83
H -4.32 2.57 3.84
H -2.34 -0.54 0.81
H -0.63 -0.85 1.21
SMILES: C[Si](C)(C)[C@H]1CC[C@H]1/C(=N\O)Sc1nccnn1

36
C11H18N4OSSi
H -0.88 3.08 -1.94
C 0.69 1.39 -0.07
C 5.46 0.87 1.05
H 1.74 -1.05 0.79
C 3.28 1.20 0.66
C 5.58 0.47 -0.28
O -0.69 2.20 -1.60
H -3.46 -1.65 2.13
S 1.74 1.72 1.32
H 1.76 -1.59 -0.91
H -0.09 -2.69 1.11
C 1.14 -1.22 -0.10
H -2.69 2.04 0.14
C -0.14 -2.00 0.28
C -0.85 -0.63 0.51
H -2.41 0.13 -2.28
Si -2.67 -0.43 0.12
H -0.07 -0.01 -1.44
H -0.56 -2.52 -0.59
N 4.30 1.24 1.55
H 6.31 0.89 1.71
N 4.53 0.45 -1.09
H -3.99 -0.60 -1.97
H 6.52 0.15 -0.71
C 0.25 0.00 -0.40
N 3.35 0.83 -0.61
C -3.26 1.26 0.65
H -4.31 1.40 0.42
C -2.93 -0.65 -1.72
H -3.26 -2.75 0.76
H -0.65 -0.32 1.55
H -3.13 1.40 1.72
N 0.24 2.47 -0.59
H -2.55 -1.62 -2.07
C -3.60 -1.76 1.05
H -4.68 -1.70 0.85
SMILES: C[Si](C)(C)[C@H]1CC[C@@H]1/C(=N\O)Sc1nccnn1

49
C14H29N3O2Si
O 0.59 4.07 1.65
H -2.41 -0.52 -0.78
H 0.44 1.60 3.40
C -0.31 -0.58 -1.40
N 2.57 3.59 0.43
N -0.68 2.32 -0.22
C -1.83 -0.56 -1.70
H -0.93 -5.62 0.32
H 2.82 3.64 -1.62
H -1.57 -2.01 -3.32
C -2.02 -2.70 1.11
H 1.82 1.06 1.59
H 0.22 -0.20 -2.28
H 1.91 -3.26 0.55
C 2.03 3.40 -0.91
O -1.02 2.40 -1.62
C -0.78 -4.94 -0.52
H -1.20 3.50 2.07
H -2.94 -2.72 0.52
C 0.03 1.92 2.45
H -2.20 0.18 -2.40
H 1.18 4.05 -1.13
C 1.01 -3.14 1.15
C -0.36 -2.14 -1.47
H 2.51 1.31 -0.93
C 1.09 1.83 1.36
H 0.08 -5.29 -1.08
C 0.26 0.03 -0.13
H -1.66 -5.02 -1.17
H 1.09 -2.20 1.70
C 1.73 3.20 1.51
H -0.40 -0.22 0.70
H -0.44 3.29 -0.00
H 2.92 4.53 0.58
N -0.32 3.37 2.56
C 1.63 1.94 -1.08
H -2.14 -3.41 1.93
Si -0.53 -3.19 0.08
H -0.87 1.34 2.23
H -2.52 -2.70 -1.99
H 2.30 3.25 2.44
H -1.92 -1.71 1.55
H 1.21 -0.47 0.07
H 0.98 -3.95 1.87
H -1.91 2.02 -1.63
C -1.71 -2.00 -2.24
C 0.55 1.54 -0.06
H 1.26 1.78 -2.09
H 0.45 -2.58 -2.06
SMILES: C[Si](C)(C)[C@H]1CC[C@H]1C[C@]1(NO)CCN[C@H]2ONC[C@H]21

49
C14H29N3O2Si
H 1.79 2.66 -0.49
C 0.56 -1.02 3.01
N -0.83 -1.09 3.50
H 0.20 2.82 2.54
H -1.25 0.27 -3.23
Si 0.48 -1.39 -2.56
H -0.17 -3.72 -1.98
H 2.41 1.53 -3.15
H -2.93 2.17 1.28
H -1.75 -0.56 -1.76
H -0.42 1.08 -0.49
C -1.68 -0.65 2.42
H 3.27 1.75 -0.83
H -0.06 3.66 0.18
C -1.26 -0.70 -2.72
C 0.20 0.48 0.18
H -1.49 1.32 3.08
H 0.75 1.69 -2.57
H -0.23 -0.53 0.17
H -1.87 -1.38 -3.31
H 0.44 -2.53 -4.76
H 0.02 -2.75 -0.52
C 2.18 1.74 -0.91
C 1.62 0.40 -0.36
N 0.37 2.47 1.60
H 1.22 -1.38 3.80
C -1.42 0.81 2.12
C 1.74 1.31 -2.32
N -3.72 0.41 2.12
C 0.01 1.05 1.60
H 1.44 -3.34 -1.38
C -2.69 1.11 1.34
H 0.85 1.01 3.57
H 2.10 -2.24 -4.23
O -0.60 3.20 0.82
O -3.05 -0.73 2.74
H 1.96 0.47 2.33
H 2.26 -0.12 0.35
C 1.10 -1.81 -4.27
H 0.72 -1.67 2.13
H -1.51 -1.27 1.51
C 0.93 0.42 2.65
H -3.92 1.00 2.93
C 1.69 -0.16 -1.82
H -1.05 -2.04 3.74
H 1.15 -0.92 -4.90
H 2.68 -0.59 -1.95
H -2.65 0.70 0.33
C 0.44 -2.94 -1.51
SMILES: C[Si](C)(C)[C@H]1CC[C@H]1C[C@]1(NO)CCN[C@H]2ONC[C@@H]21

49
C14H29N3O2Si
H -0.36 0.28 -2.54
H -1.01 -2.24 -1.34
Si 0.15 3.14 -0.89
N 2.01 -2.51 3.44
C -0.11 -2.36 -0.75
H 0.78 0.21 -0.26
H -0.89 4.80 -2.41
H -0.79 -4.26 -0.02
C -0.17 -0.01 0.24
H -2.00 -1.60 2.97
N 1.30 -4.08 0.33
H 0.23 -3.75 2.13
C 1.42 2.51 -2.12
C -1.40 2.08 -0.84
H -2.19 -1.79 0.52
C -1.31 0.54 -0.59
H -2.27 0.23 -0.15
H 0.21 3.53 1.57
H 1.44 2.36 1.10
C -1.37 0.34 -2.12
H 1.89 -1.68 0.71
H 2.25 3.22 -2.19
C 0.11 -3.85 -0.49
C -1.95 1.75 -2.26
H 0.99 2.42 -3.12
H -1.61 2.36 -3.10
H -0.15 0.52 1.19
C 1.34 -1.37 2.75
H 1.41 -5.07 0.50
C 0.95 3.28 0.80
C 1.12 -3.39 1.58
H 0.25 -4.36 -1.44
C -0.41 4.84 -1.44
H -2.10 2.60 -0.18
H -3.04 1.74 -2.27
N -1.44 -1.94 1.19
H -1.96 -0.49 -2.51
H 0.44 5.53 -1.51
H 0.72 -1.97 -1.34
O -1.77 -1.01 2.25
H 0.45 -1.07 3.30
H 2.03 -0.53 2.71
H 1.83 1.54 -1.84
C -0.20 -1.51 0.54
H 1.70 4.08 0.80
C 1.03 -1.90 1.35
H -1.12 5.27 -0.73
O 2.24 -3.51 2.43
H 1.31 -2.94 4.04
SMILES: C[Si](C)(C)[C@H]1CC[C@H]1C[C@@]1(NO)CCN[C@H]2ONC[C@@H]21